Geometry, computed (gas phase, Å, at the energy minimum)

C1CCC[C@H]2[C@H](CC1)CC[C@@H]1SCC[C@@H]21, C14H24S:

Rotational constants (GHz): 1.078, 0.327, 0.281

39
C1CCC[C@H]2[C@H](CC1)CC[C@@H]1SCC[C@@H]21
H 0.93 -0.29 2.70
H -0.32 0.71 3.39
H -0.32 3.21 -0.13
C -0.44 -2.52 2.49
C -0.12 0.97 1.30
H 1.35 -0.97 -2.17
H -1.62 -1.07 3.52
C -0.02 -3.01 1.11
C -0.58 -0.13 -2.69
H 1.48 -2.63 -0.38
H -1.17 1.16 1.03
C -0.09 0.07 2.53
S -0.98 2.65 -3.00
H -0.89 -1.00 -0.15
H 0.05 -2.13 -2.16
H 0.47 -3.97 1.24
H -1.57 -0.57 -2.86
C -1.07 -1.12 2.57
H -0.15 0.06 -3.67
H 1.65 -1.65 1.05
H 0.43 -2.53 3.15
C 0.51 2.97 -0.80
H -1.15 -3.24 2.90
C -0.73 1.19 -1.93
H -0.10 4.67 -2.03
C 0.17 -0.92 -0.38
H -1.83 -1.01 1.79
H -1.59 1.14 -1.25
H 1.43 3.31 -0.34
H 1.38 1.31 -1.78
C 0.27 3.66 -2.14
H 1.19 3.69 -2.73
C 0.64 0.49 0.06
C 0.52 1.48 -1.11
C 0.91 -2.06 0.35
C 0.30 -1.10 -1.90
H 1.70 0.42 0.33
H 0.29 1.94 1.59
H -0.91 -3.19 0.50

CC(=O)c1cc(O)cc([N+](=O)[O-])c1, C8H7NO4:

Rotational constants (GHz): 1.079, 0.609, 0.390

20
CC(=O)c1cc(O)cc([N+](=O)[O-])c1
C -1.45 -1.46 -0.67
C 1.81 2.20 1.12
N -2.88 -0.06 0.75
H 1.09 2.91 0.71
H -0.66 1.31 1.13
H 0.79 -2.91 -2.34
O 3.02 0.73 -0.31
H 1.45 1.88 2.09
O -2.96 0.91 1.48
H 1.87 -1.12 -1.34
C -1.56 -0.36 0.16
C -0.20 -1.73 -1.22
H 2.78 2.68 1.22
C 0.89 -0.92 -0.93
C 0.74 0.18 -0.08
C -0.50 0.47 0.48
O -0.11 -2.82 -2.03
O -3.80 -0.81 0.46
C 1.96 1.01 0.20
H -2.30 -2.08 -0.89